Electron affinities of radicals, computed (gas phase, 298.15 K, machine-learned potential, ±3 kJ/mol)

radical: anion | electron affinity (kJ/mol)
C[Si](C)(C)c1onnc1C(=O)Oc1ccc(C=N[O])nn1: C[Si](C)(C)c1onnc1C(=O)Oc1ccc(C=N[O-])nn1 | 247.0
[O]CC(=O)NCCl: O=C(C[O-])NCCl | 280.9
O=C(CO)[N]CCl: O=C(CO)[N-]CCl | 354.4
[CH2]C(=O)COC(=O)c1cccc(C=O)c1: [CH2-]C(=O)COC(=O)c1cccc(C=O)c1 | 231.2
CC(=O)[CH]OC(=O)c1cccc(C=O)c1: CC(=O)[CH-]OC(=O)c1cccc(C=O)c1 | 217.8